Calculated enthalpies of isomers (gas phase, 298.15 K)

C7H8N2O (±1.9 kJ/mol):

isomer,relative enthalpy (kJ/mol)
CN(C)c1ccc(C#N)o1,0
CN(C)c1cocc1C#N,16

C14H22N2O2Si (±3 kJ/mol):

isomer,relative enthalpy (kJ/mol)
COc1cnc2c(c1)[C@@H](C(N)=O)C[C@H]([Si](C)(C)C)C2,0
C[Si](C)(C)[C@@H]1OCC[C@@H]1NC(=O)Nc1ccccc1,14
COC(=O)[C@@H]1CC[C@H]1[Si](C)(C)CCc1ccnnc1,207

C11H15N (±2 kJ/mol):

isomer,relative enthalpy (kJ/mol)
NCc1ccc2c(c1)CCCC2,0
NCCc1cccc2c1CCC2,7
c1cncc(CC2CCCC2)c1,33
C=Cc1cc(C)c(C)c(CC)n1,43

C10H21NOSi (±1 kJ/mol):

isomer,relative enthalpy (kJ/mol)
C[Si](C)(C)C1(/C=N/O)CCCCC1,0
C[Si](C)(C)C1(/C=N\O)CCCCC1,9

C12H10ClNO2 (±3 kJ/mol):

isomer,relative enthalpy (kJ/mol)
C=C[C@@H]1C(=O)NC(=O)[C@H]1c1ccc(Cl)cc1,0
N#CC[C@@H]1COC(=O)[C@H]1c1ccc(Cl)cc1,29
N#Cc1ccc(/C=C/C(=O)OCCCl)cc1,74
C=C/C=C(/C(=O)C(N)=O)c1ccc(Cl)cc1,87
O/N=C(\Cc1ccco1)c1ccc(Cl)cc1,238
O=N[C@@H](Cc1ccco1)c1ccc(Cl)cc1,313

C6H12N2O3S (±2 kJ/mol):

isomer,relative enthalpy (kJ/mol)
CC(=O)NCNC(=O)C[S@@](C)=O,0
CN(CC(N)=O)C(=O)C[S@@](C)=O,15
CN(C)/C=N/C(=O)CS(C)(=O)=O,77
CN(/C=C/S(C)(=O)=O)CC(N)=O,78
CO/C(CC(N)=O)=N/C[S@@](C)=O,90
CN(C)[C@@](O)(C#N)CS(C)(=O)=O,138
COC[C@@](N)(C#N)CS(C)(=O)=O,142
CN(C)C[C@@](O)(C#N)S(C)(=O)=O,160

C6H9NS2 (±1.7 kJ/mol):

isomer,relative enthalpy (kJ/mol)
CC(C)c1nc(S)cs1,0
CC(C)c1csc(S)n1,2
CCc1csc(SC)n1,7
CCc1nc(SC)cs1,11
N#C[C@@H]1CC[C@H](S)CS1,18
CN(C)c1ccc(S)s1,79

C7H12N2O (±0.8 kJ/mol):

isomer,relative enthalpy (kJ/mol)
NC(=O)[C@@H]1N[C@H]1C1CCC1,0
NC(=O)[C@@H]1N[C@@H]1C1CCC1,3